# Reaction energies (calculated, isolated molecules, 298.15 K, machine-learned potential, ±0.6 kcal/mol)

reaction: reaction enthalpy (kcal/mol), ΔG (kcal/mol), log10 K
- CC#CC1CSCS1 + ClCl = ClCC#CC1CSCS1 + Cl: -24.0, -22.8, 16.7
- CC#CC1CSCS1 + C = C#CC + CC1CSCS1: 3.7, 3.7, -2.7
- CC(=O)C1CSCS1 + NO = CC(=NO)C1CSCS1 + O: -11.1, -9.7, 7.1
- CC(=O)C1CSCS1 + C = CC1CSCS1 + CC=O: 8.2, 6.2, -4.5
- CC(=O)OC1CSCS1 + OO = CC(=O)OC1CS(=O)CS1 + O: -50.6, -48.6, 35.6
- CC(=O)OC1CSCS1 + ClCl = CC(=O)OC1(Cl)CSCS1 + Cl: -24.6, -23.5, 17.2
- CC(C)C1CSCS1 + ClCl = CC(C)(Cl)C1CSCS1 + Cl: -32.6, -31.3, 23.0
- CC(C)C1CSCS1 + ClCl = CC(C)C1SCSC1Cl + Cl: -29.2, -27.8, 20.4
- COC(=O)C1CSCS1 + O = CO + O=C(O)C1CSCS1: 5.4, 4.2, -3.1
- COC(=O)C1CSCS1 + OO = COC(=O)C1CS(=O)CS1 + O: -52.1, -50.6, 37.1
- CP(C)C1CSCS1 + ClCl = CP(C)C1CSC(Cl)S1 + Cl: -27.7, -27.0, 19.8
- CP(C)C1CSCS1 + ClCl = CP(CCl)C1CSCS1 + Cl: -27.3, -26.1, 19.1